Calculated electron affinities of radicals (isolated molecules, 298.15 K, ±2 kJ/mol)

radical,anion,electron affinity (kJ/mol)
[CH2]S(=O)C=C(O)COC(F)(F)F,[CH2-]S(=O)C=C(O)COC(F)(F)F,238.0
CS(=O)C=C([O])COC(F)(F)F,CS(=O)C=C([O-])COC(F)(F)F,294.5
[NH]CC=NC[N+](=O)[O-],[NH-]CC=NC[N+](=O)[O-],152.6
N#C[CH]S(N)(=O)=O,N#C[CH-]S(N)(=O)=O,301.0
N#CCS([NH])(=O)=O,N#CCS([NH-])(=O)=O,378.9
[O]C(=O)C(CCCl)C(F)(F)F,O=C([O-])C(CCCl)C(F)(F)F,400.7
O=C(O)[C](CCCl)C(F)(F)F,O=C(O)[C-](CCCl)C(F)(F)F,282.8
C1Cc2onnc2C[N]1,C1Cc2onnc2C[N-]1,146.6
CSc1cccc(C(=O)[CH]C2CC2)c1,CSc1cccc(C(=O)[CH-]C2CC2)c1,190.0
[NH]C=C=Cc1ccc([N+](=O)[O-])cc1,[NH-]C=C=Cc1ccc([N+](=O)[O-])cc1,221.8
[CH2]C(=O)c1cccc(C=CCCl)c1,[CH2-]C(=O)c1cccc(C=CCCl)c1,216.7